# Calculated reaction energies (isolated molecules, 298.15 K, machine-learned potential, ±2 kJ/mol)

reaction: type; heat of reaction (kJ/mol); ΔG (kJ/mol)
NCCC(=O)F + methane (C) → CCCN + O=CF: exchange of groups with methane; 45.5; 38.6
O=C(F)CBr + ammonia (N) → NCC(=O)F + hydrogen bromide (Br): exchange of bromine for amino; -5.2; -2.5
O=C(F)CC1CO1 + methane (C) → CC(=O)F + methyloxirane (CC1CO1): exchange of groups with methane; 2.2; -5.6
O=C(F)CCF + chlorine (ClCl) → O=C(F)C(Cl)CF + hydrogen chloride (Cl): chlorination of a saturated carbon; -93.8; -90.6
O=C(F)COC(F)(F)F + methane (C) → CC(=O)F + COC(F)(F)F: exchange of groups with methane; -12.1; -22.6
O=C(F)CS + methane (C) → CC(=O)F + methanethiol (CS): exchange of groups with methane; -2.6; -10.0
O=C(F)Cc1cccs1 + nitric acid (O[N+](=O)[O-]) → O=C(F)Cc1ccc([N+](=O)[O-])s1 + water (O): nitration of the aromatic ring with nitric acid; -107.5; -101.5
C#CCCC(N)=O + hydrogen ([H][H]) → C=CCCC(N)=O: hydrogenation of the C#C bond to C=C; -167.7; -128.8
CC(=O)NCC(N)=O + chlorine (ClCl) → CC(=O)NC(Cl)C(N)=O + hydrogen chloride (Cl): chlorination of a saturated carbon; -106.7; -104.1
CC(C)(C)CC(N)=O + methane (C) → neopentane (CC(C)(C)C) + acetamide (CC(N)=O): exchange of groups with methane; 6.7; -0.5
CS(=O)(=O)CC(N)=O + water (O) → CS(=O)(=O)CC(=O)O + ammonia (N): hydrolysis of the C(=O)-N bond; 19.3; 18.7
C[Si](C)(C)CC(N)=O + chlorine (ClCl) → C[Si](C)(C)C(Cl)C(N)=O + hydrogen chloride (Cl): chlorination of a saturated carbon; -117.7; -114.2